Heats of reaction, computed (gas phase, 298.15 K, ±0.03 eV):

reaction	type	heat of reaction (eV)	ΔG (eV)	log10 K
CCC(N)C(=O)OCN + O = CCC(N)C(=O)O + NCO	hydrolysis of the C(=O)-O bond	0.236	0.164	-2.8
CCC(N)C(=O)OCN + C = CCC(C)N + NCOC=O	exchange of groups with methane	0.452	0.359	-6.1
CCC(N)C(=O)OCN + ClCl = CCC(N)C(=O)OC(N)Cl + Cl	chlorination of a saturated carbon	-1.251	-1.216	20.6
CCC(N)C(=O)OCN + C = CC + CC(N)C(=O)OCN	exchange of groups with methane	0.161	0.135	-2.3
CCC(N)C(=O)OCN + ClCl = CCC(N)(Cl)C(=O)OCN + Cl	chlorination of a saturated carbon	-1.398	-1.356	22.9
COC1=CCCC1Br + [H][H] = COC1CCCC1Br	hydrogenation of the C=C bond	-1.004	-0.639	10.8
COC1=CCCC1Br + O = COC1(O)CCCC1Br	addition of water to the C=C bond	-0.572	-0.085	1.4
COC1=CCCC1Br + Cl = COC1C(Cl)CCC1Br	addition of hydrogen chloride to the C=C bond	-0.346	0.134	-2.3
COC1=CCCC1Br + ClCl = ClCOC1=CCCC1Br + Cl	chlorination of a saturated carbon	-1.292	-1.265	21.4
COC1=CCCC1Br + Br = COC1C(Br)CCC1Br	addition of hydrogen bromide to the C=C bond	-0.425	0.056	-0.9
COC1=CCCC1Br + N = COC1=CCCC1N + Br	exchange of bromine for amino	0.210	0.237	-4.0
COC1=CCCC1Br = COC1=CCC=C1 + Br	loss of hydrogen bromide	0.588	0.129	-2.2
COC1=CCCC1Br + Cl = COC1=CCCC1Cl + Br	exchange of bromine for chlorine	0.113	0.111	-1.9
FC(F)(F)c1nncs1 + O[N+](=O)[O-] = O=[N+]([O-])c1nnc(C(F)(F)F)s1 + O	nitration of the aromatic ring with nitric acid	-0.768	-0.718	12.1
FC(F)(F)c1nncs1 + C = Cc1nncs1 + FC(F)F	exchange of groups with methane	-0.166	-0.253	4.3
FC(F)(F)c1nncs1 + ClCl = FC(F)(F)c1nnc(Cl)s1 + Cl	chlorination of the aromatic ring	-1.070	-1.051	17.8
C#CCC1NC1C#C + ClCl = C#CC(Cl)C1NC1C#C + Cl	chlorination of a saturated carbon	-1.123	-1.101	18.6
C#CCC1NC1C#C + [H][H] = C#CC1NC1CC=C	hydrogenation of the C#C bond to C=C	-1.765	-1.380	23.3
C#CCC1NC1C#C + [H][H] = C#CCC1NC1C=C	hydrogenation of the C#C bond to C=C	-1.833	-1.437	24.3
C#CCC1NC1C#C + ClCl = C#CCC1(Cl)NC1C#C + Cl	chlorination of a saturated carbon	-1.238	-1.193	20.2
C#CCC1NC1C#C + C = C#C + C#CC1NC1CC	exchange of groups with methane	0.265	0.272	-4.6
C#CCC1NC1C#C + C = C#CC + C#CC1NC1C	exchange of groups with methane	0.056	0.012	-0.2
C=COCC=C[SiH3] + Cl = CC(Cl)OCC=C[SiH3]	addition of hydrogen chloride to the C=C bond	-0.758	-0.298	5.0
C=COCC=C[SiH3] + BrBr = C=COCC(Br)C([SiH3])Br	addition of bromine to the C=C bond	-1.180	-0.649	11.0
C=COCC=C[SiH3] + Cl = [SiH3]C=CCOCCCl	addition of hydrogen chloride to the C=C bond	-0.422	0.003	-0.0
C=COCC=C[SiH3] + C=CC=C = C=COCC1CC=CCC1[SiH3]	Diels-Alder reaction with 1,3-butadiene	-1.653	-0.995	16.8
C=COCC=C[SiH3] + O = CC(O)OCC=C[SiH3]	addition of water to the C=C bond	-0.703	-0.229	3.9
C=COCC=C[SiH3] + C=CC=C = [SiH3]C=CCOC1CC=CCC1	Diels-Alder reaction with 1,3-butadiene	-1.621	-0.977	16.5
C=COCC=C[SiH3] + Br = CC(Br)OCC=C[SiH3]	addition of hydrogen bromide to the C=C bond	-0.827	-0.364	6.1
C=COCC=C[SiH3] + O = OCCOCC=C[SiH3]	addition of water to the C=C bond	-0.257	0.208	-3.5
COc1ccsc1CN + O[N+](=O)[O-] = COc1c([N+](=O)[O-])csc1CN + O	nitration of the aromatic ring with nitric acid	-1.114	-1.049	17.7
COc1ccsc1CN + ClCl = COc1ccsc1C(N)Cl + Cl	chlorination of a saturated carbon	-1.450	-1.404	23.7
COc1ccsc1CN + C = CN + COc1ccsc1C	exchange of groups with methane	0.205	0.097	-1.6
COc1ccsc1CN + O[N+](=O)[O-] = COc1cc([N+](=O)[O-])sc1CN + O	nitration of the aromatic ring with nitric acid	-1.194	-1.133	19.2
COc1ccsc1CN + ClCl = COc1c(Cl)csc1CN + Cl	chlorination of the aromatic ring	-1.153	-1.138	19.2
COc1ccsc1CN + ClCl = NCc1sccc1OCCl + Cl	chlorination of a saturated carbon	-1.328	-1.289	21.8
COc1ccsc1CN + ClCl = COc1cc(Cl)sc1CN + Cl	chlorination of the aromatic ring	-1.097	-1.084	18.3
C#CCN=C=S + C = C#C + CCN=C=S	exchange of groups with methane	0.087	0.095	-1.6
C#CCN=C=S + C = C#CC + CN=C=S	exchange of groups with methane	-0.051	-0.104	1.8
C#CCN=C=S + [H][H] = C=CCN=C=S	hydrogenation of the C#C bond to C=C	-1.900	-1.505	25.4
C#CCN=C=S + ClCl = C#CC(Cl)N=C=S + Cl	chlorination of a saturated carbon	-1.060	-1.015	17.2
NCCOC(=O)C(O)F + C = CC(O)F + NCCOC=O	exchange of groups with methane	0.127	0.033	-0.6
NCCOC(=O)C(O)F + O = NCCO + O=C(O)C(O)F	hydrolysis of the C(=O)-O bond	0.160	0.114	-1.9
NCCOC(=O)C(O)F = NCCOC(=O)C(=O)F + [H][H]	loss of hydrogen from the alcohol	0.695	0.305	-5.2
NCCOC(=O)C(O)F + C = CCN + COC(=O)C(O)F	exchange of groups with methane	0.249	0.152	-2.6
NCCOC(=O)C(O)F + ClCl = NCC(Cl)OC(=O)C(O)F + Cl	chlorination of a saturated carbon	-1.305	-1.270	21.5
NCCOC(=O)C(O)F + ClCl = NCCOC(=O)C(O)(F)Cl + Cl	chlorination of a saturated carbon	-1.209	-1.172	19.8